# Computed conformers (gas phase, atoms numbered as in the SMILES, hydrogens last, ±0.1 kcal/mol)

## CC(=O)Nc1cc2cccc(N(C)C)c2[nH]1

conformer: shape | ΔE (kcal/mol)
1: C1-C2-N4-C5 180°; C2-N4-C5-C6 178°; C10-C11-N12-C13 -15°; hydrogen bond N16-H···O3 2.03 Å | 0.00
2: C1-C2-N4-C5 -179°; C2-N4-C5-C6 180°; C10-C11-N12-C13 153°; hydrogen bond N16-H···O3 2.00 Å | 3.48
3: C1-C2-N4-C5 -178°; C2-N4-C5-C6 178°; C10-C11-N12-C13 158°; hydrogen bond N16-H···O3 2.00 Å | 3.51

## OCN1CCC[C@H]2CCCC[C@@H]21

1: H13-O1-C2-N3 -72°; O1-C2-N3-C4 77°; C2 on N3 axial; C8 on C7 equatorial; C11 on C12 equatorial; C6 on C7 equatorial; N3 on C12 equatorial | 0.00
2: H13-O1-C2-N3 -47°; O1-C2-N3-C4 -74°; C2 on N3 axial; C8 on C7 equatorial; C11 on C12 equatorial; C6 on C7 equatorial; N3 on C12 equatorial | 0.60
3: H13-O1-C2-N3 72°; O1-C2-N3-C4 -70° | 3.28
4: H13-O1-C2-N3 76°; O1-C2-N3-C4 -69° | 4.13
5: H13-O1-C2-N3 50°; O1-C2-N3-C4 -163° | 5.59

## NCc1cc2cccc(C=O)c2[nH]1

1: H14-N1-C2-C3 172°; N1-C2-C3-C4 143°; C8-C9-C10-O11 -179°; hydrogen bond N13-H···O11 2.29 Å | 0.00
2: H14-N1-C2-C3 -63°; N1-C2-C3-C4 -108°; C8-C9-C10-O11 180°; hydrogen bond N13-H···O11 2.22 Å | 1.13
3: H14-N1-C2-C3 175°; N1-C2-C3-C4 -18°; C8-C9-C10-O11 180°; hydrogen bond N13-H···O11 2.23 Å | 1.51
4: H14-N1-C2-C3 71°; N1-C2-C3-C4 -142°; C8-C9-C10-O11 1° | 5.29
5: H14-N1-C2-C3 55°; N1-C2-C3-C4 -104°; C8-C9-C10-O11 -1° | 7.93

## O=COCOc1ccccc1

1: O1-C2-O3-C4 -3°; C2-O3-C4-O5 -83°; O3-C4-O5-C6 -74°; C4-O5-C6-C7 8° | 0.00
2: O1-C2-O3-C4 -1°; C2-O3-C4-O5 -178°; O3-C4-O5-C6 -77°; C4-O5-C6-C7 9° | 0.81
3: O1-C2-O3-C4 -3°; C2-O3-C4-O5 -83°; O3-C4-O5-C6 180°; C4-O5-C6-C7 -178° | 2.12
4: O1-C2-O3-C4 -4°; C2-O3-C4-O5 -89°; O3-C4-O5-C6 133°; C4-O5-C6-C7 -43° | 2.42
5: O1-C2-O3-C4 0°; C2-O3-C4-O5 180°; O3-C4-O5-C6 -180°; C4-O5-C6-C7 0° | 2.87

## CS(=O)(=O)C(=O)CC(=O)F

1: C1-S2-C5-O6 46°; S2-C5-C7-C8 79°; C5-C7-C8-O9 8° | 0.00
2: C1-S2-C5-O6 13°; S2-C5-C7-C8 76°; C5-C7-C8-O9 -146° | 0.42
3: C1-S2-C5-O6 -11°; S2-C5-C7-C8 -102°; C5-C7-C8-O9 -171° | 1.19
4: C1-S2-C5-O6 -39°; S2-C5-C7-C8 44°; C5-C7-C8-O9 -150° | 3.05

## C=C[C@H]1CCCC[C@H](C(N)=O)SC1

1: C1-C2-C3-C4 115°; C7-C8-C9-N10 172°; C8-C9-N10-H27 26° | 0.00
2: C1-C2-C3-C4 -123°; C7-C8-C9-N10 172°; C8-C9-N10-H27 171° | 0.06
3: C1-C2-C3-C4 -7°; C7-C8-C9-N10 -177°; C8-C9-N10-H27 -175° | 0.09
4: C1-C2-C3-C4 -119°; C7-C8-C9-N10 179°; C8-C9-N10-H27 9° | 0.10
5: C1-C2-C3-C4 -6°; C7-C8-C9-N10 -132°; C8-C9-N10-H27 -174° | 0.10